Relaxed molecules, calculated positions (Å). Atoms in no particular order

atom x y z
H1 1.93 2.66 -0.81
H2 0.48 3.18 -1.67
H3 1.51 1.92 -2.36
H4 -1.89 1.22 -1.98
C5 -1.02 -2.75 1.13
H6 -1.17 2.63 0.82
C7 1.34 -0.38 -0.19
H8 -1.61 -3.28 1.86
C9 -0.57 1.74 1.05
H10 -1.88 -0.35 -1.15
C11 -1.26 0.39 -1.66
C12 1.09 2.31 -1.43
H13 0.24 2.06 1.70
C14 1.20 -1.54 0.71
H15 0.16 -1.65 2.63
H16 -0.90 -3.21 0.16
H17 -0.83 -0.08 -2.55
C18 0.01 -1.80 1.56
H19 2.37 -0.11 -0.38
O20 -1.25 -1.33 1.08
H21 2.11 -1.97 1.12
H22 -1.20 1.04 1.58
Si23 0.09 1.00 -0.54
O24 1.04 -1.72 -0.68

Bonds of each atom but hydrogen, with their lengths:
C5: H8 1.08, H16 1.08, C18 1.47, O20 1.44
C7: C14 1.47, H19 1.08, Si23 1.89, O24 1.46
C9: H6 1.10, H13 1.09, H22 1.08, Si23 1.87
C11: H4 1.09, H10 1.09, H17 1.09, Si23 1.86
C12: H1 1.10, H2 1.09, H3 1.09, Si23 1.87
C14: C7 1.47, C18 1.49, H21 1.09, O24 1.41
C18: C5 1.47, C14 1.49, H15 1.09, O20 1.43
O20: C5 1.44, C18 1.43
Si23: C7 1.89, C9 1.87, C11 1.86, C12 1.87
O24: C7 1.46, C14 1.41

SMILES: C[Si](C)(C)[C@@H]1O[C@@H]1[C@@H]1CO1

Atoms in the order of the SMILES: C11, Si23, C12, C9, C7, O24, C14, C18, C5, O20

---

atom x y z
H1 0.54 -1.90 2.32
H2 -2.49 0.30 1.92
H3 2.98 1.32 -2.89
N4 -2.71 -0.68 1.93
C5 1.36 -0.55 0.21
H6 -0.50 1.84 -0.74
C7 -0.27 1.37 -1.70
H8 -1.51 -1.14 3.56
H9 -2.85 -0.96 0.97
C10 1.93 1.55 -2.79
C11 1.84 0.12 -0.86
H12 2.89 -0.03 -1.07
C13 -1.61 -1.44 2.51
H14 2.09 -1.16 0.74
H15 -0.76 -0.02 0.31
C16 1.18 1.02 -1.80
H17 -0.90 0.47 -1.78
C18 0.02 -0.59 0.77
H19 1.49 2.23 -3.52
H20 -1.90 -2.49 2.54
C21 -0.26 -1.33 1.86
H22 -0.56 2.05 -2.49

Bonds of each atom but hydrogen, with their lengths:
N4: H2 1.00, H9 1.01, C13 1.46
C5: C11 1.35, H14 1.09, C18 1.45
C7: H6 1.09, C16 1.49, H17 1.10, H22 1.08
C10: H3 1.08, C16 1.35, H19 1.09
C11: C5 1.35, H12 1.08, C16 1.46
C13: N4 1.46, H8 1.10, H20 1.09, C21 1.50
C16: C7 1.49, C10 1.35, C11 1.46
C18: C5 1.45, H15 1.07, C21 1.35
C21: H1 1.08, C13 1.50, C18 1.35

Double bonds: C5=C11, C10=C16, C18=C21

SMILES: C=C(C)/C=C\C=C\CN

Atoms in the order of the SMILES: C10, C16, C7, C11, C5, C18, C21, C13, N4